Conformers of CC(C)(C)[C@H]1NC(=O)[C@@H]1c1cccs1 (calculated, gas phase, atoms numbered as in the SMILES, hydrogens last, machine-learned potential, ±0.004 eV)

conformer: shape | relative energy (eV)
- 1: C1-C2-C5-N6 70°; C7-C9-C10-C11 14° | 0.000
- 2: C1-C2-C5-N6 -173°; C7-C9-C10-C11 141° | 0.037
- 3: C1-C2-C5-N6 -52°; C7-C9-C10-C11 -129° | 0.052
- 4: C1-C2-C5-N6 -171°; C7-C9-C10-C11 -165° | 0.067